Conformers of OB(O)[C@]12COCN[C@@H]1CC[C@H](C(F)F)C2, calculated (gas phase, atoms numbered as in the SMILES, hydrogens last, from a machine-learned potential, ±0.4 kJ/mol)

conformer: shape | ΔE (kJ/mol)
1: H17-O1-B2-O3 -4°; O1-B2-O3-H18 171°; O1-B2-C4-C5 -83°; C11-C12-C13-F14 171°; B2 on C4 axial; C16 on C4 equatorial; C10 on C9 equatorial; B2 on C4 axial; C5 on C4 equatorial; N8 on C9 equatorial; C13 on C12 axial; hydrogen bond O3-H···N8 1.91 Å | 0.0
2: H17-O1-B2-O3 174°; O1-B2-O3-H18 2°; O1-B2-C4-C5 -71°; C11-C12-C13-F14 179°; B2 on C4 axial; C16 on C4 equatorial; C10 on C9 equatorial; B2 on C4 axial; C5 on C4 equatorial; N8 on C9 equatorial; C13 on C12 axial; hydrogen bond N8-H···O3 2.23 Å | 9.1
3: H17-O1-B2-O3 174°; O1-B2-O3-H18 173°; O1-B2-C4-C5 91°; C11-C12-C13-F14 178°; B2 on C4 axial; C16 on C4 equatorial; C10 on C9 equatorial; B2 on C4 axial; C5 on C4 equatorial; N8 on C9 equatorial; C13 on C12 axial; hydrogen bond O1-H···N8 1.90 Å | 11.0
4: H17-O1-B2-O3 -172°; O1-B2-O3-H18 1°; O1-B2-C4-C5 19°; C11-C12-C13-F14 -179°; B2 on C4 axial; C16 on C4 equatorial; C10 on C9 equatorial; B2 on C4 axial; C5 on C4 equatorial; N8 on C9 equatorial; C13 on C12 axial; hydrogen bond O1-H···O6 1.88 Å | 16.1
5: H17-O1-B2-O3 179°; O1-B2-O3-H18 1°; O1-B2-C4-C5 -71°; C11-C12-C13-F14 -56°; hydrogen bond N8-H···O3 2.29 Å | 25.2